Calculated reaction thermochemistry (gas phase, 298.15 K, machine-learned potential, ±3 kJ/mol)

reaction	ΔH (kJ/mol)
CC(Br)c1cccc2cc(S(C)(=O)=O)[nH]c12 → C=Cc1cccc2cc(S(C)(=O)=O)[nH]c12 + hydrogen bromide (Br)	73
CS(=O)(=O)c1cc2cccc(CCCl)c2[nH]1 → C=Cc1cccc2cc(S(C)(=O)=O)[nH]c12 + hydrogen chloride (Cl)	55
C=Cc1ccc(Cl)c2cc(S)[nH]c12 + hydrogen chloride (Cl) → C=Cc1cccc2cc(S)[nH]c12 + chlorine (ClCl)	126
CC(Cl)c1cccc2cc(S)[nH]c12 → C=Cc1cccc2cc(S)[nH]c12 + hydrogen chloride (Cl)	65